**Effects of one substituent, calculated (isolated molecules, 298.15 K, ±0.02 eV)**

Bond dissociation enthalpy:

| substituent | molecule | product | bond dissociation enthalpy (eV) |
| --- | --- | --- | --- |
| dimethylamino | CN(C)c1cccc(F)n1 | CN(C)c1cc[c]c(F)n1 + [H] | 5.049 |
| chloro | Fc1cccc(Cl)n1 | Fc1[c]ccc(Cl)n1 + [H] | 5.036 |
| carbamoyl | NC(=O)c1cccc(F)n1 | NC(=O)c1cc[c]c(F)n1 + [H] | 5.017 |
| ethyl | CCc1cccc(F)n1 | CCc1cc[c]c(F)n1 + [H] | 5.001 |
| methoxy | COc1cccc(F)n1 | COc1cc[c]c(F)n1 + [H] | 5.055 |
| H | Fc1ccccn1 (2-fluoropyridine) | Fc1[c]cccn1 + [H] | 4.986 |
| ethynyl | C#Cc1cccc(F)n1 | C#Cc1cc[c]c(F)n1 + [H] | 5.006 |
| phenyl | Fc1cccc(-c2ccccc2)n1 | Fc1[c]ccc(-c2ccccc2)n1 + [H] | 5.008 |
| acetamido | CC(=O)Nc1cccc(F)n1 | CC(=O)Nc1cc[c]c(F)n1 + [H] | 5.041 |
| formyl | O=Cc1cccc(F)n1 | O=Cc1cc[c]c(F)n1 + [H] | 5.009 |
| methylthio | CSc1cccc(F)n1 | CSc1cc[c]c(F)n1 + [H] | 5.030 |
| hydroxymethyl | OCc1cccc(F)n1 | OCc1cc[c]c(F)n1 + [H] | 5.031 |

Deprotonation enthalpy:

| substituent | molecule | product | deprotonation enthalpy (eV) |
| --- | --- | --- | --- |
| methylsulfonyl | CC(=O)CC#CCS(C)(=O)=O | CC(=O)CC#C[CH-]S(C)(=O)=O | 14.972 |
| carboxy | CC(=O)CC#CCC(=O)O | CC(=O)CC#C[CH-]C(=O)O | 15.007 |
| methoxycarbonyl | COC(=O)CC#CCC(C)=O | COC(=O)[CH-]C#CCC(C)=O | 15.125 |
| cyano | CC(=O)CC#CCC#N | CC(=O)CC#C[CH-]C#N | 15.031 |
| formyl | CC(=O)CC#CCC=O | CC(=O)CC#C[CH-]C=O | 14.821 |
| carbamoyl | CC(=O)CC#CCC(N)=O | CC(=O)CC#C[CH-]C(N)=O | 15.330 |
| nitro | CC(=O)CC#CC[N+](=O)[O-] | CC(=O)CC#C[CH-][N+](=O)[O-] | 14.541 |

Proton affinity:

| substituent | molecule | product | proton affinity (eV) |
| --- | --- | --- | --- |
| amino | COc1nc2ccc(N)cc2[nH]1 | COc1[nH]c2cc(N)ccc2[nH+]1 | 10.026 |
| aminomethyl | COc1nc2ccc(CN)cc2[nH]1 | COc1[nH]c2cc(CN)ccc2[nH+]1 | 9.982 |
| isopropyl | COc1nc2ccc(C(C)C)cc2[nH]1 | COc1[nH]c2cc(C(C)C)ccc2[nH+]1 | 9.948 |
| acetyl | COc1nc2ccc(C(C)=O)cc2[nH]1 | COc1[nH]c2cc(C(C)=O)ccc2[nH+]1 | 9.683 |
| nitro | COc1nc2ccc([N+](=O)[O-])cc2[nH]1 | COc1[nH]c2cc([N+](=O)[O-])ccc2[nH+]1 | 9.392 |
| vinyl | C=Cc1ccc2nc(OC)[nH]c2c1 | C=Cc1ccc2[nH+]c(OC)[nH]c2c1 | 9.858 |
| acetoxy | COc1nc2ccc(OC(C)=O)cc2[nH]1 | COc1[nH]c2cc(OC(C)=O)ccc2[nH+]1 | 9.850 |
| methylsulfonyl | COc1nc2ccc(S(C)(=O)=O)cc2[nH]1 | COc1[nH]c2cc(S(C)(=O)=O)ccc2[nH+]1 | 9.515 |
| acetamido | COc1nc2ccc(NC(C)=O)cc2[nH]1 | COc1[nH]c2cc(NC(C)=O)ccc2[nH+]1 | 9.940 |
| methoxy | COc1ccc2nc(OC)[nH]c2c1 | COc1ccc2[nH+]c(OC)[nH]c2c1 | 9.951 |
| benzyl | COc1nc2ccc(Cc3ccccc3)cc2[nH]1 | COc1[nH]c2cc(Cc3ccccc3)ccc2[nH+]1 | 9.968 |
| methylthio | COc1nc2ccc(SC)cc2[nH]1 | COc1[nH]c2cc(SC)ccc2[nH+]1 | 9.880 |